## Computed effects of one substituent (gas phase, 298.15 K, ±0.6 kcal/mol)

### Addition of hydrogen cyanide to the carbonyl group with C#N

substituent: molecule, product, reaction enthalpy (kcal/mol)
- oxiranyl: O=C(C[SiH3])CC1CO1, N#CC(O)(C[SiH3])CC1CO1, -10.9
- acetamido: CC(=O)NCC(=O)C[SiH3], CC(=O)NCC(O)(C#N)C[SiH3], -10.6
- 4-methylphenyl: Cc1ccc(CC(=O)C[SiH3])cc1, Cc1ccc(CC(O)(C#N)C[SiH3])cc1, -10.0
- 4-fluorophenyl: O=C(C[SiH3])Cc1ccc(F)cc1, N#CC(O)(C[SiH3])Cc1ccc(F)cc1, -9.8
- phenyl: O=C(C[SiH3])Cc1ccccc1, N#CC(O)(C[SiH3])Cc1ccccc1, -9.8
- 4-nitrophenyl: O=C(C[SiH3])Cc1ccc([N+](=O)[O-])cc1, N#CC(O)(C[SiH3])Cc1ccc([N+](=O)[O-])cc1, -9.4
- hydroxy: O=C(CO)C[SiH3], N#CC(O)(CO)C[SiH3], -9.0
- H: CC(=O)C[SiH3], CC(O)(C#N)C[SiH3], -8.3

### Bond dissociation enthalpy

substituent: molecule, product, bond dissociation enthalpy (kcal/mol)
- methylthio: CSc1ccc(N=[N+]=[N-])cc1, CSc1[c]cc(N=[N+]=[N-])cc1 + [H], 112.4
- methyl: Cc1ccc(N=[N+]=[N-])cc1, Cc1[c]cc(N=[N+]=[N-])cc1 + [H], 112.7
- H: [N-]=[N+]=Nc1ccccc1, [N-]=[N+]=Nc1c[c]ccc1 + [H], 112.8
- cyclopropyl: [N-]=[N+]=Nc1ccc(C2CC2)cc1, [N-]=[N+]=Nc1c[c]c(C2CC2)cc1 + [H], 112.9
- acetamido: CC(=O)Nc1ccc(N=[N+]=[N-])cc1, CC(=O)Nc1[c]cc(N=[N+]=[N-])cc1 + [H], 113.2
- bromo: [N-]=[N+]=Nc1ccc(Br)cc1, [N-]=[N+]=Nc1c[c]c(Br)cc1 + [H], 114.3
- chloro: [N-]=[N+]=Nc1ccc(Cl)cc1, [N-]=[N+]=Nc1c[c]c(Cl)cc1 + [H], 114.8
- formyl: [N-]=[N+]=Nc1ccc(C=O)cc1, [N-]=[N+]=Nc1c[c]c(C=O)cc1 + [H], 115.1

### Hydration of the carbonyl group with O

substituent: molecule, product, reaction enthalpy (kcal/mol)
- cyano: CSCC(=O)c1cccc(C#N)c1, CSCC(O)(O)c1cccc(C#N)c1, -6.7
- nitro: CSCC(=O)c1cccc([N+](=O)[O-])c1, CSCC(O)(O)c1cccc([N+](=O)[O-])c1, -6.6
- fluoro: CSCC(=O)c1cccc(F)c1, CSCC(O)(O)c1cccc(F)c1, -6.1
- ethynyl: C#Cc1cccc(C(=O)CSC)c1, C#Cc1cccc(C(O)(O)CSC)c1, -6.1
- carboxy: CSCC(=O)c1cccc(C(=O)O)c1, CSCC(O)(O)c1cccc(C(=O)O)c1, -6.1
- carbamoyl: CSCC(=O)c1cccc(C(N)=O)c1, CSCC(O)(O)c1cccc(C(N)=O)c1, -6.0
- methylsulfonyl: CSCC(=O)c1cccc(S(C)(=O)=O)c1, CSCC(O)(O)c1cccc(S(C)(=O)=O)c1, -6.0
- methoxycarbonyl: COC(=O)c1cccc(C(=O)CSC)c1, COC(=O)c1cccc(C(O)(O)CSC)c1, -5.9
- amino: CSCC(=O)c1cccc(N)c1, CSCC(O)(O)c1cccc(N)c1, -5.7
- methyl: CSCC(=O)c1cccc(C)c1, CSCC(O)(O)c1cccc(C)c1, -5.6
- tert-butyl: CSCC(=O)c1cccc(C(C)(C)C)c1, CSCC(O)(O)c1cccc(C(C)(C)C)c1, -5.6
- phenyl: CSCC(=O)c1cccc(-c2ccccc2)c1, CSCC(O)(O)c1cccc(-c2ccccc2)c1, -5.6
- ethyl: CCc1cccc(C(=O)CSC)c1, CCc1cccc(C(O)(O)CSC)c1, -5.6
- methoxy: COc1cccc(C(=O)CSC)c1, COc1cccc(C(O)(O)CSC)c1, -5.5
- dimethylamino: CSCC(=O)c1cccc(N(C)C)c1, CSCC(O)(O)c1cccc(N(C)C)c1, -5.5
- hydroxy: CSCC(=O)c1cccc(O)c1, CSCC(O)(O)c1cccc(O)c1, -5.3
- acetamido: CSCC(=O)c1cccc(NC(C)=O)c1, CSCC(O)(O)c1cccc(NC(C)=O)c1, -5.3
- benzyl: CSCC(=O)c1cccc(Cc2ccccc2)c1, CSCC(O)(O)c1cccc(Cc2ccccc2)c1, -5.0
- cyclopropyl: CSCC(=O)c1cccc(C2CC2)c1, CSCC(O)(O)c1cccc(C2CC2)c1, -4.5
- H: CSCC(=O)c1ccccc1, CSCC(O)(O)c1ccccc1, -3.9